Enthalpies of isomers (calculated, gas phase, 298.15 K)

C15H20ClN3O3S (±1 kcal/mol):

isomer: enthalpy above the lowest of these (kcal/mol)
- COC(=O)c1c(/C=N/[C@H]2CC[C@](Cl)(SC)CN2)cccc1NO: 55.6
- CCO[C@H]1CC[C@]2(O)CCS[C@@H]2[C@@]1(Cl)C(=O)Nc1ccncn1: 0.0

C9H9F3O (±0.2 kcal/mol):

- C=C(C#CC)CO/C=C/C(F)(F)F: 0.0
- C=C(C#CC)CO/C=C\C(F)(F)F: 2.6

C14H16N2S (±0.3 kcal/mol):

- CN(/C=C/c1ccc(N)cc1)Cc1cccs1: 0.0
- CN(/C=C\c1ccc(N)cc1)Cc1cccs1: 3.4

C5H6F3NO3S (±0.6 kcal/mol):

- CS(=O)(=O)C[C@](O)(C#N)C(F)(F)F: 0.0
- O=[N+]([O-])[C@H]1CSC[C@@H]1OC(F)(F)F: 41.3
- CS(=O)(=O)/C=C/C=N/OC(F)(F)F: 39.9
- C[S@](=O)[C@@H]1NC(=O)[C@H]1OC(F)(F)F: 11.7

C9H12FNO (±0.5 kcal/mol):

- N[C@](O)(CF)Cc1ccccc1: 0.0
- CN(C)Cc1c(O)cccc1F: 10.4
- CN(C)COc1cccc(F)c1: 23.2
- NCCOCc1ccc(F)cc1: 19.4
- Nc1ccc([C@H](O)CCF)cc1: 3.6
- N[C@H](CO)Cc1ccc(F)cc1: 6.9

C12H14O3S (±0.3 kcal/mol):

- C[S@](=O)[C@@H]1CC[C@H](Oc2ccccc2)C1=O: 2.0
- C[S@](=O)[C@@H]1CC[C@@H](Oc2ccccc2)C1=O: 0.0
- C[S@](=O)[C@H]1CC[C@H](Oc2ccccc2)C1=O: 1.3
- C[S@](=O)[C@H]1CC[C@@H](Oc2ccccc2)C1=O: 1.3